## Bond strengths, computed (gas phase, 298.15 K, some bonds left out, machine-learned potential, ±2 kJ/mol)

### N#CCC(O)COS(=O)(=O)O

bond,radicals formed,bond dissociation enthalpy (kJ/mol)
C-C,[CH2]C#N + O=S(=O)(O)OC[CH]O,343.9
O-S,N#CCC(O)C[O] + O=[S](=O)O,368.3
C-C,N#CC[CH]O + [CH2]OS(=O)(=O)O,391.8
C-H,N#CC[C](O)COS(=O)(=O)O + [H],392.9
C-O,[CH2]C(O)CC#N + [O]S(=O)(=O)O,396.1
C-H,N#C[CH]C(O)COS(=O)(=O)O + [H],403.4
C-O,N#CC[CH]COS(=O)(=O)O + [OH],410.0
O-S,N#CCC(O)CO[S](=O)=O + [OH],410.7
C-H,N#CCC(O)[CH]OS(=O)(=O)O + [H],420.5
O-H,N#CCC([O])COS(=O)(=O)O + [H],464.0
O-H,N#CCC(O)COS([O])(=O)=O + [H],476.6
C-C,[C]#N + [CH2]C(O)COS(=O)(=O)O,506.2

### NC(=O)CC(O)CBr

bond,radicals formed,bond dissociation enthalpy (kJ/mol)
C-Br,[CH2]C(O)CC(N)=O + [Br],302.7
C-C,[CH2]C(N)=O + O[CH]CBr,346.0
C-C,NC(=O)C[CH]O + [CH2]Br,361.8
C-H,NC(=O)C[C](O)CBr + [H],368.9
C-C,N[C]=O + [CH2]C(O)CBr,377.4
C-O,NC(=O)C[CH]CBr + [OH],401.4
C-H,NC(=O)[CH]C(O)CBr + [H],404.6
C-H,NC(=O)CC(O)[CH]Br + [H],418.4
C-N,[NH2] + O=[C]CC(O)CBr,424.3
O-H,NC(=O)CC([O])CBr + [H],457.9
N-H,[NH]C(=O)CC(O)CBr + [H],477.6

### NC(=O)CC(O)CC(=O)OO

bond,radicals formed,bond dissociation enthalpy (kJ/mol)
O-O,NC(=O)CC(O)CC([O])=O + [OH],197.6
C-O,NC(=O)CC(O)C[C]=O + [O]O,347.1
C-C,NC(=O)C[CH]O + [CH2]C(=O)OO,348.4
C-C,[CH2]C(N)=O + O=C(C[CH]O)OO,359.0
C-C,N[C]=O + [CH2]C(O)CC(=O)OO,379.0
C-H,NC(=O)C[C](O)CC(=O)OO + [H],391.3
C-H,NC(=O)CC(O)[CH]C(=O)OO + [H],407.1
C-H,NC(=O)[CH]C(O)CC(=O)OO + [H],407.4
O-H,NC(=O)CC(O)CC(=O)O[O] + [H],409.7
C-O,NC(=O)C[CH]CC(=O)OO + [OH],411.0
C-N,[NH2] + O=[C]CC(O)CC(=O)OO,424.4
O-H,NC(=O)CC([O])CC(=O)OO + [H],458.9
N-H,[NH]C(=O)CC(O)CC(=O)OO + [H],478.3

### NC(=O)CC(O)CC(F)(F)F

bond,radicals formed,bond dissociation enthalpy (kJ/mol)
C-C,[CH2]C(N)=O + O[CH]CC(F)(F)F,360.9
C-C,NC(=O)C[CH]O + [CH2]C(F)(F)F,369.7
C-C,N[C]=O + [CH2]C(O)CC(F)(F)F,382.7
C-H,NC(=O)C[C](O)CC(F)(F)F + [H],388.8
C-H,NC(=O)[CH]C(O)CC(F)(F)F + [H],406.0
C-O,NC(=O)C[CH]CC(F)(F)F + [OH],411.4
C-C,[CH2]C(O)CC(N)=O + F[C](F)F,424.4
C-N,[NH2] + O=[C]CC(O)CC(F)(F)F,424.7
C-H,NC(=O)CC(O)[CH]C(F)(F)F + [H],429.3
O-H,NC(=O)CC([O])CC(F)(F)F + [H],457.8
N-H,[NH]C(=O)CC(O)CC(F)(F)F + [H],478.0
C-F,NC(=O)CC(O)C[C](F)F + [F],532.1